# Interaction energies of CC(=S)C#N and OC=O, C···O (computed, gas phase, molecules kept rigid in the shapes that they have in contact, zero with the same shapes far apart, ±0.004 eV)

distance (Å): energy (eV)
- 2.65: -0.138
- 2.85: -0.219
- 3.05: -0.237
- 3.25: -0.226
- 3.45: -0.203
- 3.75: -0.164
- 4.05: -0.129
- 4.55: -0.086
- 5.05: -0.058
- 6.05: -0.028
- 7.05: -0.015
- 9.05: -0.006